Enthalpies of isomers (computed, gas phase, 298.15 K)

C7H10ClNO (±0.8 kJ/mol)

isomer: ΔH relative to the lowest isomer listed (kJ/mol)
C=CC[C@H]1NC(=O)[C@@H]1CCl: 0.0
C=CC[C@H]1NC(=O)[C@H]1CCl: 4.5

C9H9NOS (±0.9 kJ/mol)

NC(=O)/C=C/c1cccc(S)c1: 0.0
NC(=O)/C=C\c1cccc(S)c1: 15.3

C14H19ClN4O (±1.3 kJ/mol)

O=C(Nc1nccc(Cl)n1)[C@H]1CCC[C@H]2CCN[C@H]2C1: 0.0
O=C(Nc1nccc(Cl)n1)[C@H]1CCC[C@@H]2CCN[C@@H]2C1: 6.1
O=C(Nc1nccc(Cl)n1)[C@H]1CCC[C@@H]2CCN[C@H]2C1: 6.6
O=C(Nc1nccc(Cl)n1)[C@H]1CCC[C@H]2CCN[C@@H]2C1: 8.8

C5H10F3O2P (±2 kJ/mol)

CP(C)CC(O)(O)C(F)(F)F: 0.0
CP(C)C(O)(O)CC(F)(F)F: 19.4
CP(C)COCOC(F)(F)F: 76.2

C11H12N2O3 (±1.1 kJ/mol)

C=C(N)CO/C=C\c1ccc([N+](=O)[O-])cc1: 0.0
C=C(N)CO/C=C/c1ccc([N+](=O)[O-])cc1: 3.5

C4H4N2O3 (±1.7 kJ/mol)

Nc1ocnc1C(=O)O: 0.0
Nc1coc(C(=O)O)n1: 39.9
NC(=O)c1cc(O)on1: 123.6
COC(=O)c1cnno1: 224.2
O/N=C/c1conc1O: 333.9
Cc1nc([N+](=O)[O-])co1: 345.8

C13H15F (±1 kJ/mol)

Cc1ccc([C@H]2C=CCC[C@@H]2F)cc1: 0.0
Cc1ccc([C@H]2C=CCC[C@H]2F)cc1: 4.1

C4H6N2OS (±1.5 kJ/mol)

CSc1cc(O)n[nH]1: 0.0
CSc1cc(O)[nH]n1: 8.9
COc1cc(S)[nH]n1: 36.2
C[S@](=O)c1ccn[nH]1: 77.9
C[S@](=O)c1cc[nH]n1: 78.0